Enthalpies of isomers, calculated (gas phase, 298.15 K):

C21H31NO (±1.4 kJ/mol)

isomer: relative enthalpy (kJ/mol)
- O[C@H](C1CCCCC1)[C@H]1CNC[C@H]2CCCc3ccccc3[C@@H]21: 0
- O[C@H](C1CCCCC1)[C@@H]1CNC[C@H]2CCCc3ccccc3[C@H]21: 8
- O[C@H](C1CCCCC1)[C@H]1CNC[C@@H]2CCCc3ccccc3[C@H]21: 10

C8H12N2O (±2 kJ/mol)

- CCOc1cccc(NC)n1: 0
- COc1cccc(N(C)C)n1: 39
- CN(C)c1cc(C2CC2)no1: 239

C8H11ClO2 (±0.9 kJ/mol)

- O=C(Cl)/C=C/[C@H](O)C1CCC1: 0
- O=C(Cl)/C=C\[C@H](O)C1CCC1: 9

C6H13NOSSi (±1.9 kJ/mol)

- C[Si](C)(C)CC(=O)/N=C/S: 0
- C[Si](C)(C)[C@H]1NC(=O)[C@@H]1S: 31

C8H12OS (±1.9 kJ/mol)

- CSCC(=C=O)C1CCC1: 0
- C[S@](=O)CC#CC1CCC1: 135

C7H9NO2 (±0.8 kJ/mol)

- COC(=O)[C@H]1CC[C@@H]1C#N: 0
- COC(=O)[C@H]1CC[C@H]1C#N: 4

C13H19N (±1 kJ/mol)

- CC(C)C/C=C/c1cccc(CN)c1: 0
- CC(C)C/C=C\c1cccc(CN)c1: 8

C8H11Br (±1.7 kJ/mol)

- C=C(C)[C@H](Br)CC#CC: 0
- C#CC[C@H](Br)CC(=C)C: 16
- C=CCC[C@H](Br)C#CC: 21
- C#CC[C@H](Br)CCC=C: 26
- C#CC[C@H](Br)C1CCC1: 44